Isomers, calculated (gas phase, 298.15 K)

C7H9NO (±0.8 kJ/mol)

isomer               ΔH relative to the lowest isomer listed (kJ/mol)
C=C/C=C(/N)C(=O)C=C  19
C=C/C=C(\N)C(=O)C=C  0

C11H19N5O4S2 (±4 kJ/mol)

isomer                                             ΔH relative to the lowest isomer listed (kJ/mol)
N[C@@H](c1cnncc1NS(=O)(=O)C1CCCCC1)S(N)(=O)=O      21
CC(=O)N[C@@]1(S(N)(=O)=O)CCCCS[C@@H]1OCc1cn[nH]n1  0

C14H21N5O5 (±4 kJ/mol)

isomer                                                               ΔH relative to the lowest isomer listed (kJ/mol)
C[C@@H](N[C@@H]1OCCC[C@@H]1N(C)C)c1ncc([N+](=O)[O-])cc1[N+](=O)[O-]  687
C=C(C)[C@@]1(CO)CCO[C@@H]([N+](=O)[O-])C[C@@H](CC(=O)c2nnn[nH]2)C1   550
COC(=O)c1[nH]ncc1NC(=O)N[C@@H]1CCCCN(C(C)=O)CO1                      0

C6H11NO2S (±0.8 kJ/mol)

isomer                       ΔH relative to the lowest isomer listed (kJ/mol)
CS[C@@H]1CO[C@@H](C(N)=O)C1  3
CS[C@@H]1CO[C@H](C(N)=O)C1   0

C20H25NO2S (±1.4 kJ/mol)

isomer                                         ΔH relative to the lowest isomer listed (kJ/mol)
C#Cc1ccc(SCOC(=O)[C@@]23CCCCCC[C@@H]2CNC3)cc1  7
C#Cc1ccc(SCOC(=O)[C@@]23CCCCCC[C@H]2CNC3)cc1   0

C5H8N2O2 (±0.8 kJ/mol)

isomer                       ΔH relative to the lowest isomer listed (kJ/mol)
O/N=C\[C@@H]1C[C@@H]1/C=N\O  6
O/N=C\[C@@H]1C[C@@H]1/C=N/O  4
O/N=C/[C@@H]1C[C@H]1/C=N/O   1
O/N=C\[C@@H]1C[C@H]1/C=N/O   0

C15H24F2N4 (±1.3 kJ/mol)

isomer                                                   ΔH relative to the lowest isomer listed (kJ/mol)
CN[C@@H]1NCC[C@@H](C(F)F)N1C#C[C@H]1C[C@H]2CCC[C@@H]2N1  48
CN[C@@H]1NCC[C@H](C(F)F)N1C#C[C@@H]1C[C@@H]2CCC[C@H]2N1  35
CN[C@@H]1NCC[C@@H](C(F)F)N1C#C[C@H]1C[C@H]2CCC[C@H]2N1   2
CN[C@@H]1NCC[C@@H](C(F)F)N1C#C[C@@H]1C[C@H]2CCC[C@H]2N1  0

C8H16ClOP (±0.9 kJ/mol)

isomer                           ΔH relative to the lowest isomer listed (kJ/mol)
CP(C)(=O)[C@@H]1CCC[C@H](Cl)C1   3
CP(C)(=O)[C@@H]1CCC[C@@H](Cl)C1  0